# Conformers, computed (gas phase, atoms numbered as in the SMILES, hydrogens last, machine-learned potential, ±0.4 kJ/mol)

## O=C(O)C=C=CCO

conformer: shape | energy above the lowest (kJ/mol)
1: O1-C2-O3-H9 1°; O1-C2-C4-C5 -179°; C5-C6-C7-O8 116°; C6-C7-O8-H14 -59° | 0.0
2: O1-C2-O3-H9 0°; O1-C2-C4-C5 3°; C5-C6-C7-O8 115°; C6-C7-O8-H14 -58° | 0.4
3: O1-C2-O3-H9 179°; O1-C2-C4-C5 178°; C5-C6-C7-O8 -119°; C6-C7-O8-H14 65° | 14.4

## N#CC[C@@H]1C[C@@H]1CCl

1: C2-C3-C4-C5 -83°; C5-C6-C7-Cl8 -146° | 0.0
2: C2-C3-C4-C5 145°; C5-C6-C7-Cl8 80° | 2.8
3: C2-C3-C4-C5 -86°; C5-C6-C7-Cl8 82° | 5.9
4: C2-C3-C4-C5 145°; C5-C6-C7-Cl8 -10° | 6.5